Computed geometry (isolated molecules, Å, at the energy minimum)

25
C9H14OS
C 1.150 0.700 -1.927
C -0.100 -1.123 -0.271
H -1.110 0.211 2.899
C -0.733 -0.993 1.157
H -2.931 -1.488 0.986
H 2.030 0.065 -1.997
C 1.026 1.127 0.154
H 0.727 2.765 -1.274
C 0.201 0.258 -0.788
S 0.045 1.751 1.528
H -1.809 -1.334 -1.738
H 2.454 2.364 -1.053
H -0.736 0.799 -0.938
H 0.758 -1.785 -0.361
H 0.716 0.851 -2.912
C -0.313 0.072 2.167
H -0.617 -1.956 1.659
H -1.538 -2.730 -0.675
C 1.440 1.970 -1.068
H 0.577 -0.260 2.697
C -1.476 -1.645 -0.749
H -2.438 0.054 0.264
C -2.121 -0.966 0.482
H 2.676 0.939 1.142
O 2.122 0.355 0.617

Structure: O[C@@]12CC[C@H]1[C@@H]1CC[C@@H]1CS2

32
C13H17OP
H -1.917 -0.267 0.887
H -1.890 -1.726 1.905
C 0.763 -0.152 -1.919
C 0.639 0.064 2.251
H 0.227 -1.405 0.779
H 3.547 -1.814 -0.699
H 1.861 -2.372 -0.669
H -1.167 2.560 -1.237
C -0.916 1.549 -1.527
H -3.088 -0.474 2.211
H -2.360 -1.339 -2.544
C -1.585 -0.641 -2.260
H 2.424 -1.182 -2.785
C 2.508 -1.493 -0.659
H -2.956 0.968 -1.867
H 1.431 0.705 2.632
C -1.921 0.656 -1.881
C 2.197 -0.612 -1.883
H 1.195 1.841 -1.259
H -0.589 2.558 3.267
C -1.317 1.929 2.756
H -2.304 2.170 3.148
C -0.254 -1.038 -2.279
C 2.310 -0.709 0.620
C -2.058 -0.650 1.899
H -1.288 2.141 1.687
P -0.944 0.161 3.106
O 3.213 -0.034 1.078
H 2.862 0.252 -1.866
C 0.957 -0.745 1.231
C 0.416 1.145 -1.546
H 0.001 -2.047 -2.579

Structure: CP(C)/C=C/C(=O)CCc1ccccc1

32
C13H17OP
C 3.339 0.804 1.071
H -3.869 1.961 -1.826
H 3.065 -2.571 0.934
C 2.898 -1.531 0.679
C -3.516 1.174 -1.159
H -1.726 1.002 1.868
C 2.485 1.132 0.024
H -1.545 3.516 1.035
C 3.545 -0.532 1.398
C -2.382 3.160 0.436
C 2.041 -1.213 -0.375
H 4.212 -0.796 2.207
H 1.170 0.394 -1.501
C -1.226 -0.729 0.832
C -0.045 -2.625 -0.433
H -3.233 2.964 1.091
C -1.629 0.553 0.883
H 1.092 -1.980 -2.132
H -3.420 0.250 -1.721
H 0.125 -2.969 0.587
P -1.866 1.675 -0.524
C 1.296 -2.296 -1.109
H -0.550 -3.414 -0.990
H -2.653 3.954 -0.260
C -0.933 -1.400 -0.446
H -1.015 -1.271 1.746
C 1.842 0.130 -0.695
H -4.237 1.046 -0.352
H 2.317 2.168 -0.236
H 1.901 -3.201 -1.153
H 3.843 1.582 1.627
O -1.327 -0.937 -1.506

Structure: CP(C)/C=C\C(=O)CCc1ccccc1